Conformers, calculated (isolated molecules, atoms numbered as in the SMILES, hydrogens last, ±0.1 kcal/mol):

O=C(N[C@H]1OC[C@H](Br)S1)[C@@H]1CCCc2ocnc21

{"conformer": "1", "shape": "O1-C2-N3-C4 8°; C2-N3-C4-O5 90°; O1-C2-C10-C11 -10°; hydrogen bond N3-H···N17 2.20 Å", "relative_energy_kcal_per_mol": 0.00}
{"conformer": "2", "shape": "O1-C2-N3-C4 7°; C2-N3-C4-O5 101°; O1-C2-C10-C11 -13°; hydrogen bond N3-H···N17 2.18 Å", "relative_energy_kcal_per_mol": 0.56}
{"conformer": "3", "shape": "O1-C2-N3-C4 6°; C2-N3-C4-O5 91°; O1-C2-C10-C11 -19°; hydrogen bond N3-H···N17 2.03 Å", "relative_energy_kcal_per_mol": 0.69}
{"conformer": "4", "shape": "O1-C2-N3-C4 5°; C2-N3-C4-O5 106°; O1-C2-C10-C11 -24°; hydrogen bond N3-H···N17 2.01 Å", "relative_energy_kcal_per_mol": 1.24}
{"conformer": "5", "shape": "O1-C2-N3-C4 5°; C2-N3-C4-O5 -63°; O1-C2-C10-C11 -14°; hydrogen bond N3-H···N17 2.16 Å", "relative_energy_kcal_per_mol": 1.66}

O=C(N[C@H]1OC[C@@H](Br)S1)[C@H]1CCCc2ocnc21

{"conformer": "1", "shape": "O1-C2-N3-C4 -1°; C2-N3-C4-O5 96°; O1-C2-C10-C11 15°; hydrogen bond N3-H···N17 2.15 Å", "relative_energy_kcal_per_mol": 0.00}
{"conformer": "2", "shape": "O1-C2-N3-C4 -4°; C2-N3-C4-O5 144°; O1-C2-C10-C11 21°; hydrogen bond N3-H···N17 2.00 Å", "relative_energy_kcal_per_mol": 0.00}
{"conformer": "3", "shape": "O1-C2-N3-C4 -4°; C2-N3-C4-O5 152°; O1-C2-C10-C11 20°; hydrogen bond N3-H···N17 2.00 Å", "relative_energy_kcal_per_mol": 0.02}
{"conformer": "4", "shape": "O1-C2-N3-C4 1°; C2-N3-C4-O5 94°; O1-C2-C10-C11 29°; hydrogen bond N3-H···N17 1.98 Å", "relative_energy_kcal_per_mol": 0.56}
{"conformer": "5", "shape": "O1-C2-N3-C4 -12°; C2-N3-C4-O5 170°; O1-C2-C10-C11 14°; hydrogen bond N3-H···N17 1.98 Å", "relative_energy_kcal_per_mol": 1.49}

O=C(N[C@H]1OC[C@@H](Br)S1)[C@@H]1CCCc2ocnc21

{"conformer": "1", "shape": "O1-C2-N3-C4 5°; C2-N3-C4-O5 103°; O1-C2-C10-C11 -13°; hydrogen bond N3-H···N17 2.17 Å", "relative_energy_kcal_per_mol": 0.00}
{"conformer": "2", "shape": "O1-C2-N3-C4 4°; C2-N3-C4-O5 105°; O1-C2-C10-C11 -26°; hydrogen bond N3-H···N17 1.99 Å", "relative_energy_kcal_per_mol": 0.69}

O=C(N[C@H]1OC[C@H]2CCC[C@H]21)N1CC[C@]23CCCC[C@H]2CC[C@H]3C1

{"conformer": "1", "shape": "O1-C2-N3-C4 10°; C2-N3-C4-O5 166°; O1-C2-N12-C13 -175°; C14 on C15 axial; C23 on C15 equatorial; C21 on C20 axial", "relative_energy_kcal_per_mol": 0.00}
{"conformer": "2", "shape": "O1-C2-N3-C4 13°; C2-N3-C4-O5 91°; O1-C2-N12-C13 -177°; C14 on C15 axial; C23 on C15 equatorial; C21 on C20 axial", "relative_energy_kcal_per_mol": 0.04}
{"conformer": "3", "shape": "O1-C2-N3-C4 -5°; C2-N3-C4-O5 173°; O1-C2-N12-C13 17°; C14 on C15 axial; C23 on C15 equatorial; C21 on C20 axial", "relative_energy_kcal_per_mol": 0.05}
{"conformer": "4", "shape": "O1-C2-N3-C4 140°; C2-N3-C4-O5 120°; O1-C2-N12-C13 -5°; C14 on C15 axial; C23 on C15 equatorial; C21 on C20 axial", "relative_energy_kcal_per_mol": 1.86}

O=C(N[C@H]1OC[C@H]2CCC[C@@H]21)N1CC[C@]23CCCC[C@H]2CC[C@H]3C1

{"conformer": "1", "shape": "O1-C2-N3-C4 12°; C2-N3-C4-O5 167°; O1-C2-N12-C13 154°; C14 on C15 axial; C23 on C15 equatorial; C21 on C20 axial", "relative_energy_kcal_per_mol": 0.00}
{"conformer": "2", "shape": "O1-C2-N3-C4 13°; C2-N3-C4-O5 93°; O1-C2-N12-C13 -177°; C14 on C15 axial; C23 on C15 equatorial; C21 on C20 axial", "relative_energy_kcal_per_mol": 0.19}
{"conformer": "3", "shape": "O1-C2-N3-C4 14°; C2-N3-C4-O5 163°; O1-C2-N12-C13 10°; C14 on C15 axial; C23 on C15 equatorial; C21 on C20 axial", "relative_energy_kcal_per_mol": 0.19}
{"conformer": "4", "shape": "O1-C2-N3-C4 -11°; C2-N3-C4-O5 -58°; O1-C2-N12-C13 17°; C14 on C15 axial; C23 on C15 equatorial; C21 on C20 axial", "relative_energy_kcal_per_mol": 0.88}
{"conformer": "5", "shape": "O1-C2-N3-C4 10°; C2-N3-C4-O5 164°; O1-C2-N12-C13 -177°", "relative_energy_kcal_per_mol": 4.65}

O=C(N[C@H]1OC[C@H]2CCC[C@@H]21)N1CC[C@]23CCCC[C@H]2CC[C@@H]3C1

{"conformer": "1", "shape": "O1-C2-N3-C4 13°; C2-N3-C4-O5 164°; O1-C2-N12-C13 162°; C14 on C15 equatorial; C23 on C15 axial; C21 on C20 equatorial", "relative_energy_kcal_per_mol": 0.00}
{"conformer": "2", "shape": "O1-C2-N3-C4 13°; C2-N3-C4-O5 161°; O1-C2-N12-C13 2°; C14 on C15 equatorial; C23 on C15 axial; C21 on C20 equatorial", "relative_energy_kcal_per_mol": 0.40}
{"conformer": "3", "shape": "O1-C2-N3-C4 14°; C2-N3-C4-O5 164°; O1-C2-N12-C13 177°; C14 on C15 axial; C23 on C15 equatorial; C21 on C20 axial", "relative_energy_kcal_per_mol": 1.09}
{"conformer": "4", "shape": "O1-C2-N3-C4 12°; C2-N3-C4-O5 162°; O1-C2-N12-C13 -5°; C14 on C15 axial; C23 on C15 equatorial; C21 on C20 axial", "relative_energy_kcal_per_mol": 1.61}